Conformers, computed (gas phase, atoms numbered as in the SMILES, hydrogens last, ±0.4 kJ/mol)

CC(C)(C)c1cc2c(cn1)CC[C@@H]2OC(F)(F)F:

| conformer | shape | energy above the lowest (kJ/mol) |
| --- | --- | --- |
| 1 | C1-C2-C5-C6 119°; C12-C13-O14-C15 89°; C13-O14-C15-F16 -57° | 0.00 |
| 2 | C1-C2-C5-C6 120°; C12-C13-O14-C15 131°; C13-O14-C15-F16 -61° | 0.36 |
| 3 | C1-C2-C5-C6 -180°; C12-C13-O14-C15 90°; C13-O14-C15-F16 -178° | 3.72 |
| 4 | C1-C2-C5-C6 0°; C12-C13-O14-C15 -44°; C13-O14-C15-F16 -162° | 11.86 |

CC(=O)NCNC(=O)[C@@H](N)[N+](=O)[O-]:

| conformer | shape | energy above the lowest (kJ/mol) |
| --- | --- | --- |
| 1 | C1-C2-N4-C5 -169°; C2-N4-C5-N6 64°; N4-C5-N6-C7 66°; C5-N6-C7-O8 9°; N6-C7-C9-N10 28° | 0.00 |
| 2 | C1-C2-N4-C5 -170°; C2-N4-C5-N6 65°; N4-C5-N6-C7 69°; C5-N6-C7-O8 9°; N6-C7-C9-N10 29° | 0.07 |
| 3 | C1-C2-N4-C5 -173°; C2-N4-C5-N6 71°; N4-C5-N6-C7 77°; C5-N6-C7-O8 2°; N6-C7-C9-N10 165° | 0.67 |
| 4 | C1-C2-N4-C5 175°; C2-N4-C5-N6 -71°; N4-C5-N6-C7 -70°; C5-N6-C7-O8 -6°; N6-C7-C9-N10 22° | 2.20 |
| 5 | C1-C2-N4-C5 174°; C2-N4-C5-N6 -71°; N4-C5-N6-C7 -71°; C5-N6-C7-O8 -7°; N6-C7-C9-N10 22° | 2.22 |